**Enthalpies of homolysis of ONc1ccnnn1 (calculated, gas phase, 298.15 K, ±1.9 kJ/mol)**

bond: radicals formed | enthalpy of homolysis (kJ/mol)
C-H: ONc1[c]cnnn1 + hydrogen atom, [H] | 471
C-H: ONc1c[c]nnn1 + hydrogen atom, [H] | 453
C-N: [NH]O + [c]1ccnnn1 | 360
N-H: O[N]c1ccnnn1 + hydrogen atom, [H] | 333
O-H: [O]Nc1ccnnn1 + hydrogen atom, [H] | 312
N-O: hydroxyl radical, [OH] + [NH]c1ccnnn1 | 242